Computed tautomeric equilibria (gas phase, 298.15 K, ±0.3 kcal/mol):

tautomer A: tautomer B; ΔH (A to B) (kcal/mol); ΔG (A to B) (kcal/mol); B at equilibrium (%)
[SiH3]C1CN=NN1: [SiH3]C1CNN=N1; -0.1; -0.3; 61
c1ccc(C2CN=NN2)cc1: c1ccc(C2CNN=N2)cc1; 0.9; 0.8; 21
c1coc(C2CN=NN2)c1: c1coc(C2CNN=N2)c1; 0.9; 0.8; 20
c1csc(C2CN=NN2)c1: c1csc(C2CNN=N2)c1; 1.0; 0.8; 20
CC(=O)C1CN1: CC(O)=C1CN1; 23.7; 23.6; <1
CC(=O)C1CN1: C=C(O)C1CN1; 11.3; 12.2; <1
CC(=O)NC1CN1: C=C(O)NC1CN1; 23.2; 24.4; <1
CC(=O)NC1CN1: CC(O)=NC1CN1; 7.1; 8.6; <1
CC(=O)OC1CN1: C=C(O)OC1CN1; 23.8; 25.0; <1
O=C(O)C1CN1: OC(O)=C1CN1; 41.2; 40.1; <1